## Computed electron affinities of radicals (isolated molecules, 298.15 K, from a machine-learned potential, ±0.5 kcal/mol)

| radical | anion | electron affinity (kcal/mol) |
| --- | --- | --- |
| [NH]Cc1cccc(Br)n1 | [NH-]Cc1cccc(Br)n1 | 30.1 |
| CC(C)C1=C[N]C(N(C)C)=N1 | CC(C)c1c[n-]c(N(C)C)n1 | 41.3 |
| CC(=O)C[C](Br)C#N | CC(=O)C[C-](Br)C#N | 52.5 |
| [CH2]C(=O)CC(Br)C#N | [CH2-]C(=O)CC(Br)C#N | 59.6 |
| [NH]C(=O)N=CC=Cc1ccco1 | [NH-]C(=O)N=CC=Cc1ccco1 | 69.7 |